Geometry of N#C[C@@](N)(COC(F)(F)F)B(O)O, C4H6BF3N2O3 (calculated, isolated molecules, Å, at the energy minimum):

Rotational constants (GHz): 1.284, 0.442, 0.410

19
N#C[C@@](N)(COC(F)(F)F)B(O)O
O -1.7918 0.7114 2.2026
O 1.4732 -0.3841 -0.8293
F 3.1614 0.9945 -0.3858
C 2.5521 0.2494 -1.3151
B -1.7679 0.5633 0.8616
N -0.1010 -1.2467 1.2881
H 0.7504 -1.6909 0.9654
H 0.8356 1.0978 0.4645
C 0.4357 0.4770 -0.3373
F 2.2479 1.0679 -2.3242
O -2.5847 1.2493 0.0346
C -0.6649 -0.4166 0.2149
H 0.0539 1.0967 -1.1458
F 3.4045 -0.6573 -1.7476
H -1.1059 0.1569 2.5974
H -3.1867 1.8331 0.5016
N -1.7241 -1.8882 -1.6896
C -1.2426 -1.2207 -0.8763
H -0.7451 -1.9928 1.5203